One bond to hydrogen stretched or pressed: calculated positions (Å) and forces (eV/Å, ±0.009); atoms in the order of the SMILES, hydrogens last

molecule                          bond     relaxed length (Å)  length (Å)  force on H, away from its neighbour (eV/Å)  energy above the relaxed shape (eV)
COCC(=O)C[C@@H](O)S               C1–H12   1.094               1.008       3.563                                       0.141
C=CO[C@@H](/C=C/S)CC(=O)O         C8–H20   1.093               1.420       -4.452                                      0.987
COC[C@H]1CC[C@@H](S(C)(=O)=O)CC1  C6–H22   1.092               1.200       -2.611                                      0.158
CC(=O)Nc1ccc(C(C)(C)C)cc1         C13–H30  1.082               1.298       -4.160                                      0.552

## COCC(=O)C[C@@H](O)S

atom x y z Fx Fy Fz
C1 -1.281 -0.379 -2.931 1.916 2.690 -0.517
O2 -0.480 -0.146 -1.790 0.089 0.050 0.074
C3 -1.265 0.100 -0.655 -0.007 -0.026 -0.049
C4 -0.396 0.306 0.566 -0.015 -0.006 0.019
O5 -0.926 0.635 1.610 0.002 0.007 0.010
C6 1.086 0.097 0.430 0.014 -0.033 0.008
C7 1.835 0.115 1.756 -0.009 0.027 0.007
O8 1.681 1.332 2.431 0.026 -0.013 -0.010
S9 1.479 -1.357 2.782 -0.001 -0.003 0.002
H10 -0.608 -0.562 -3.762 0.038 0.064 -0.028
H11 -1.908 0.488 -3.154 0.050 0.058 -0.024
H12 -1.872 -1.184 -2.796 -2.080 -2.850 0.500
H13 -1.933 -0.744 -0.440 -0.003 0.007 0.017
H14 -1.890 0.991 -0.779 0.000 0.004 0.006
H15 1.460 0.902 -0.209 0.005 0.018 -0.014
H16 1.264 -0.829 -0.115 -0.009 0.002 0.001
H17 2.900 0.013 1.554 0.007 -0.001 -0.004
H18 0.737 1.429 2.601 -0.023 0.004 0.007
H19 0.164 -1.136 2.891 -0.002 -0.002 -0.003

## C=CO[C@@H](/C=C/S)CC(=O)O

atom x y z Fx Fy Fz
C1 0.108 0.011 -2.970 0.036 0.025 -0.037
C2 0.666 1.056 -2.354 -0.005 -0.029 0.025
O3 0.840 1.258 -1.025 0.033 -0.004 -0.054
C4 0.356 0.240 -0.150 -0.184 0.016 -0.331
C5 1.062 0.412 1.153 -0.078 0.049 0.041
C6 1.606 -0.616 1.805 0.018 -0.012 0.036
S7 2.409 -0.579 3.359 -0.007 0.005 -0.031
C8 -1.156 0.387 0.009 -1.474 0.415 -3.134
C9 -1.762 -0.848 0.612 -0.165 0.094 -0.332
O10 -1.313 -1.961 0.513 0.037 -0.008 0.034
O11 -2.907 -0.582 1.270 0.044 0.020 0.010
H12 -0.300 -0.846 -2.457 0.013 -0.004 -0.008
H13 0.074 0.020 -4.048 0.006 -0.005 0.015
H14 1.058 1.896 -2.910 -0.001 0.013 0.004
H15 0.584 -0.743 -0.562 0.005 -0.005 0.001
H16 1.081 1.416 1.563 0.002 -0.003 -0.002
H17 1.569 -1.612 1.384 -0.008 -0.010 -0.002
H18 2.285 0.737 3.566 -0.004 -0.005 -0.001
H19 -1.401 1.256 0.616 -0.119 0.052 -0.247
H20 -1.759 0.571 -1.263 1.846 -0.597 4.007
H21 -3.236 -1.430 1.594 0.005 -0.007 0.004

## COC[C@H]1CC[C@@H](S(C)(=O)=O)CC1

atom x y z Fx Fy Fz
C1 3.125 1.793 -2.047 -0.001 -0.006 0.003
O2 2.314 0.641 -2.017 0.021 0.004 -0.008
C3 0.968 0.963 -1.751 -0.012 0.015 -0.011
C4 0.150 -0.317 -1.753 -0.015 0.014 -0.004
C5 0.636 -1.314 -0.701 0.080 0.101 0.036
C6 0.329 -0.857 0.723 1.157 1.916 0.483
C7 -1.164 -0.585 0.886 0.102 0.076 0.000
S8 -1.563 0.037 2.511 -0.019 0.042 0.028
C9 -1.065 -1.247 3.622 -0.015 -0.007 -0.036
O10 -0.740 1.186 2.770 -0.023 -0.009 0.010
O11 -2.992 0.150 2.600 0.029 -0.009 -0.009
C12 -1.665 0.438 -0.134 -0.031 -0.013 0.013
C13 -1.337 -0.024 -1.553 -0.002 -0.005 -0.021
H14 2.795 2.486 -2.827 0.001 0.001 0.000
H15 3.105 2.316 -1.086 -0.002 -0.008 -0.007
H16 4.140 1.472 -2.261 -0.009 0.001 0.008
H17 0.585 1.646 -2.521 0.001 -0.015 -0.002
H18 0.898 1.486 -0.789 0.001 0.008 -0.001
H19 0.287 -0.769 -2.738 -0.001 -0.002 -0.002
H20 1.708 -1.471 -0.814 -0.010 -0.006 -0.003
H21 0.146 -2.275 -0.881 -0.024 -0.019 0.018
H22 0.934 0.145 0.987 -1.325 -2.184 -0.542
H23 0.659 -1.624 1.426 0.045 0.086 0.007
H24 -1.737 -1.513 0.787 0.018 -0.007 0.000
H25 0.014 -1.349 3.612 0.024 0.002 -0.002
H26 -1.405 -0.920 4.602 -0.005 0.010 0.026
H27 -1.561 -2.173 3.346 -0.006 -0.003 0.003
H28 -2.740 0.574 -0.018 0.003 -0.001 -0.005
H29 -1.195 1.399 0.077 0.008 0.009 0.003
H30 -1.674 0.731 -2.267 0.003 -0.012 0.010
H31 -1.903 -0.935 -1.768 0.008 0.017 0.001

## CC(=O)Nc1ccc(C(C)(C)C)cc1

atom x y z Fx Fy Fz
C1 1.528 0.845 -5.243 -0.017 -0.008 0.030
C2 1.642 0.812 -3.735 0.012 0.006 -0.034
O3 2.619 1.236 -3.150 -0.006 0.000 0.008
N4 0.540 0.291 -3.112 0.023 0.007 0.031
C5 0.287 0.158 -1.734 -0.019 -0.020 0.023
C6 -0.942 -0.379 -1.358 -0.019 -0.002 -0.006
C7 -1.265 -0.550 -0.018 0.100 0.046 -0.047
C8 -0.372 -0.191 0.992 0.138 0.046 0.216
C9 -0.681 -0.368 2.474 0.003 -0.002 0.019
C10 -2.061 -0.978 2.703 0.000 0.011 0.040
C11 0.364 -1.295 3.103 0.034 -0.031 0.004
C12 -0.634 0.995 3.173 -0.008 0.014 0.029
C13 0.853 0.349 0.592 2.456 1.017 2.499
C14 1.196 0.527 -0.742 0.177 0.082 0.136
H15 0.995 1.748 -5.540 0.000 0.009 -0.002
H16 0.993 -0.017 -5.636 -0.002 0.001 -0.004
H17 2.527 0.879 -5.662 0.016 -0.002 -0.005
H18 -0.197 -0.028 -3.714 -0.016 -0.006 -0.002
H19 -1.656 -0.667 -2.120 -0.008 -0.007 -0.005
H20 -2.228 -0.970 0.226 -0.018 -0.010 0.018
H21 -2.853 -0.345 2.302 -0.007 0.005 -0.005
H22 -2.233 -1.088 3.775 0.004 0.002 -0.031
H23 -2.144 -1.966 2.249 -0.003 -0.014 -0.005
H24 0.159 -1.426 4.166 -0.012 0.003 0.007
H25 1.371 -0.891 3.001 -0.038 -0.016 -0.001
H26 0.345 -2.277 2.626 0.001 0.021 0.007
H27 -1.376 1.672 2.748 0.007 -0.002 -0.001
H28 0.345 1.461 3.074 -0.025 -0.007 -0.004
H29 -0.846 0.877 4.237 -0.002 -0.004 -0.011
H30 1.720 0.705 1.490 -2.761 -1.137 -2.897
H31 2.149 0.944 -1.018 -0.006 -0.002 -0.010